Vibrations, computed (isolated molecules, harmonic)

CC(=O)CC(=S)OCC=O, C6H8O3S

Vibrational wavenumbers, cm⁻¹: 23, 44, 60, 73, 103, 161, 182, 272, 320, 338, 358, 462, 478, 521, 624, 638, 758, 791, 833, 847, 981, 1011, 1054, 1088, 1105, 1180, 1185, 1263, 1271, 1313, 1346, 1380, 1399, 1414, 1453, 1468, 1474, 1486, 1782, 1788, 2976, 3047, 3057, 3082, 3117, 3129, 3148, 3168
Zero-point energy: 353.2 kJ/mol
Entropy at 298.15 K (vibrations below 60 cm^-1 counted as 60): 447.3 J/(mol K)
Rotational constants (GHz): 1.860, 0.685, 0.599

FC[C@H]1C=C1OC(F)(F)F, C5H4F4O

Vibrational wavenumbers, cm⁻¹: 33, 56, 72, 131, 173, 274, 354, 392, 437, 476, 568, 583, 630, 692, 709, 768, 884, 946, 982, 1049, 1076, 1092, 1132, 1234, 1246, 1270, 1294, 1336, 1383, 1441, 1513, 1859, 3053, 3089, 3114, 3325
Zero-point energy: 231.3 kJ/mol
Entropy at 298.15 K (vibrations below 60 cm^-1 counted as 60): 408.8 J/(mol K)
Rotational constants (GHz): 3.777, 0.576, 0.563

O=[N+]([O-])c1ccc(C(CO)CO)cc1, C9H11NO4

Vibrational wavenumbers, cm⁻¹: 29, 51, 62, 93, 104, 166, 188, 221, 265, 285, 306, 346, 383, 418, 464, 473, 526, 529, 532, 640, 699, 708, 770, 852, 853, 871, 882, 886, 925, 985, 997, 1035, 1064, 1092, 1103, 1116, 1135, 1136, 1201, 1219, 1228, 1246, 1296, 1303, 1337, 1350, 1361, 1387, 1396, 1444, 1460, 1463, 1512, 1526, 1536, 1586, 1650, 1655, 2985, 3012, 3052, 3068, 3094, 3190, 3191, 3235, 3235, 3793, 3861
Zero-point energy: 520.7 kJ/mol
Entropy at 298.15 K (vibrations below 60 cm^-1 counted as 60): 480.3 J/(mol K)
Rotational constants (GHz): 1.992, 0.280, 0.276

CC[C@H]1C=CCC[C@H]1[Si](C)(C)C, C11H22Si

Vibrational wavenumbers, cm⁻¹: 48, 83, 88, 108, 130, 146, 149, 160, 178, 184, 203, 213, 232, 245, 275, 292, 338, 366, 467, 500, 582, 614, 672, 678, 697, 698, 707, 748, 762, 770, 794, 844, 858, 861, 878, 889, 937, 960, 979, 1000, 1027, 1059, 1062, 1102, 1116, 1138, 1171, 1204, 1243, 1277, 1286, 1288, 1289, 1295, 1318, 1326, 1360, 1371, 1377, 1390, 1415, 1429, 1457, 1460, 1462, 1470, 1471, 1478, 1480, 1493, 1497, 1506, 1516, 1698, 2962, 2997, 3009, 3024, 3025, 3026, 3028, 3035, 3037, 3055, 3069, 3078, 3104, 3104, 3108, 3108, 3108, 3112, 3120, 3122, 3145, 3168
Zero-point energy: 798.0 kJ/mol
Entropy at 298.15 K (vibrations below 60 cm^-1 counted as 60): 518.3 J/(mol K)
Rotational constants (GHz): 1.019, 0.623, 0.473

CC[C@H]1C=CCC[C@@H]1[Si](C)(C)C, C11H22Si

Vibrational wavenumbers, cm⁻¹: 45, 56, 99, 122, 137, 146, 164, 167, 175, 186, 207, 222, 227, 234, 270, 324, 332, 389, 477, 504, 553, 618, 673, 678, 697, 698, 711, 749, 762, 782, 792, 843, 856, 860, 878, 888, 941, 944, 986, 995, 1023, 1063, 1073, 1092, 1114, 1137, 1162, 1180, 1247, 1261, 1285, 1287, 1295, 1296, 1308, 1321, 1363, 1375, 1383, 1389, 1416, 1431, 1455, 1457, 1459, 1468, 1471, 1474, 1486, 1490, 1502, 1507, 1512, 1702, 2969, 3000, 3008, 3020, 3024, 3024, 3027, 3028, 3034, 3060, 3065, 3073, 3105, 3106, 3106, 3107, 3108, 3108, 3113, 3119, 3138, 3164
Zero-point energy: 797.8 kJ/mol
Entropy at 298.15 K (vibrations below 60 cm^-1 counted as 60): 516.0 J/(mol K)
Rotational constants (GHz): 0.938, 0.701, 0.534